## Proton affinities (calculated, isolated molecules, 298.15 K, from a machine-learned potential, ±0.6 kcal/mol)

### O=C(C=CCCc1ccccc1)C[N+](=O)[O-]

ion formed,atom,proton affinity (kcal/mol)
O=[N+]([O-])CC(=[OH+])C=CCCc1ccccc1,O,203.5

### CSc1cccc(C(=O)c2cccc3[nH]cnc23)c1

ion formed,atom,proton affinity (kcal/mol)
CSc1cccc(C(=O)c2cccc3[nH]c[nH+]c23)c1,N,235.3
CSc1cccc(C(=[OH+])c2cccc3[nH]cnc23)c1,O,230.0
C[SH+]c1cccc(C(=O)c2cccc3[nH]cnc23)c1,S,206.5

### NC(=O)c1ccc(O)[nH]1

ion formed,atom,proton affinity (kcal/mol)
NC(=[OH+])c1ccc(O)[nH]1,O,216.6
NC(=O)c1ccc([OH2+])[nH]1,O,169.6

### CCC(O)COOC

ion formed,atom,proton affinity (kcal/mol)
CCC([OH2+])COOC,O,201.4
CCC(O)C[OH+]OC,O,194.9

### CSN1CC(CO)CC1=O

ion formed,atom,proton affinity (kcal/mol)
CSN1CC(CO)CC1=[OH+],O,221.8
C[SH+]N1CC(CO)CC1=O,S,205.0
CSN1CC(C[OH2+])CC1=O,O,181.1

### CC(=O)OCOC(=O)NCC1CC1

ion formed,atom,proton affinity (kcal/mol)
CC(=O)OCOC(=[OH+])NCC1CC1,O,218.2

### CC(=O)Oc1cccc(NCS(C)(=O)=O)c1

ion formed,atom,proton affinity (kcal/mol)
CC(=[OH+])Oc1cccc(NCS(C)(=O)=O)c1,O,213.5
CC(=O)Oc1cccc(NCS(C)(=O)=[OH+])c1,O,212.5
CC(=O)Oc1cccc([NH2+]CS(C)(=O)=O)c1,N,212.4